## Conformers of C=C[C@@H](NC(C)=O)S/C=C/[Si](C)(C)C (calculated, isolated molecules, atoms numbered as in the SMILES, hydrogens last, ±0.4 kJ/mol)

conformer: shape, energy above the lowest (kJ/mol)
- 1: C1-C2-C3-N4 6°; C2-C3-N4-C5 -139°; C3-N4-C5-C6 -171°; C2-C3-S8-C9 170°; C3-S8-C9-C10 152°, 0.0
- 2: C1-C2-C3-N4 119°; C2-C3-N4-C5 -113°; C3-N4-C5-C6 -174°; C2-C3-S8-C9 171°; C3-S8-C9-C10 -10°, 1.7
- 3: C1-C2-C3-N4 125°; C2-C3-N4-C5 -138°; C3-N4-C5-C6 -174°; C2-C3-S8-C9 178°; C3-S8-C9-C10 156°, 4.6
- 4: C1-C2-C3-N4 127°; C2-C3-N4-C5 -139°; C3-N4-C5-C6 -174°; C2-C3-S8-C9 -180°; C3-S8-C9-C10 149°, 4.8
- 5: C1-C2-C3-N4 112°; C2-C3-N4-C5 -85°; C3-N4-C5-C6 -174°; C2-C3-S8-C9 -56°; C3-S8-C9-C10 160°, 18.6